## Heats of reaction (computed, gas phase, 298.15 K, ±3 kJ/mol)

reaction,ΔH (kJ/mol),Gibbs energy of reaction (kJ/mol)
CC(=O)NCN(C)C(=O)CC(F)(F)F + water (O) ⇌ CNCNC(C)=O + O=C(O)CC(F)(F)F,35.9,26.5
CC(=O)NCN(C)C(=O)CC(F)(F)F + chlorine (ClCl) ⇌ CC(=O)NC(Cl)N(C)C(=O)CC(F)(F)F + hydrogen chloride (Cl),-114.7,-112.4
CC(=O)NCN(C)C(=O)CC(F)(F)F + water (O) ⇌ acetic acid (CC(=O)O) + CN(CN)C(=O)CC(F)(F)F,27.5,20.8
CC(=O)NCN(C)C(=O)CC(F)(F)F + chlorine (ClCl) ⇌ CC(=O)NCN(CCl)C(=O)CC(F)(F)F + hydrogen chloride (Cl),-129.3,-125.0
CC(=O)NCN(C)C(=O)CC(F)(F)F + methane (C) ⇌ ethane (CC) + CN(CNC=O)C(=O)CC(F)(F)F,38.5,37.5